Distorted molecules: calculated positions (Å), relaxed positions (Å), forces (eV/Å, ±0.009) and work on the way back, half of force times distance (eV); atoms in the order of the SMILES, hydrogens last

## Cc1ccc(/C=C/C=C\C=C/S(C)(=O)=O)cc1

33
positions, relaxed positions, forces, work
C 3.98 4.65 1.99 3.89 4.68 1.99 -3.01 -2.01 3.24 0.11
C 2.94 3.85 1.29 2.85 3.85 1.30 -0.59 1.87 0.72 0.03
C 1.96 4.46 0.51 1.93 4.43 0.43 -0.44 -1.90 -0.82 0.07
C 0.95 3.66 -0.12 0.95 3.66 -0.19 -0.44 6.27 -1.98 0.07
C 1.01 2.35 0.09 0.86 2.28 0.04 -5.38 -4.16 -3.59 0.64
C -0.11 1.46 -0.57 -0.19 1.52 -0.63 -1.65 2.28 -0.94 0.16
C -0.42 0.11 -0.56 -0.35 0.18 -0.61 0.22 4.09 -1.06 0.18
C -1.54 -0.42 -1.34 -1.44 -0.46 -1.31 7.08 -8.36 5.65 0.61
C -1.73 -1.84 -1.41 -1.72 -1.78 -1.37 0.21 4.26 0.37 0.14
C -0.93 -2.79 -0.72 -0.92 -2.80 -0.72 0.66 -1.83 -0.08 0.01
C -1.19 -4.18 -0.65 -1.16 -4.12 -0.65 7.35 7.29 2.82 0.33
S -2.41 -4.88 -1.21 -2.55 -4.97 -1.32 -10.61 -10.41 -7.00 1.60
C -3.71 -4.82 0.06 -3.73 -4.89 -0.01 -1.82 -2.69 -6.64 0.34
O -2.19 -6.43 -1.55 -2.15 -6.34 -1.47 0.36 5.33 2.30 0.34
O -3.07 -4.27 -2.37 -3.09 -4.24 -2.43 1.39 0.76 1.28 -0.04
C 1.90 1.74 0.83 1.78 1.70 0.92 2.22 -2.98 5.14 0.16
C 2.79 2.57 1.58 2.76 2.47 1.53 -0.14 -5.23 -1.01 0.29
H 4.85 4.11 2.21 4.81 4.11 2.15 1.33 -0.42 -0.05 -0.03
H 3.55 5.05 2.96 3.54 5.00 2.97 0.50 -0.60 -0.79 0.01
H 4.01 5.43 1.40 4.13 5.57 1.41 1.65 4.40 -2.77 0.39
H 2.18 5.47 0.40 1.98 5.49 0.22 -0.70 1.88 -0.79 0.16
H 0.15 4.22 -0.92 0.24 4.13 -0.86 2.29 -1.86 2.54 0.26
H -0.85 2.15 -1.12 -0.90 2.11 -1.21 1.04 -1.09 0.71 -0.04
H 0.39 -0.30 -0.06 0.34 -0.43 -0.06 0.33 -2.34 0.60 0.14
H -2.14 0.10 -1.83 -2.11 0.21 -1.84 -5.04 5.04 -4.05 0.22
H -2.61 -2.00 -1.98 -2.58 -2.11 -1.93 -0.35 -1.45 -0.28 0.07
H 0.08 -2.50 -0.24 -0.01 -2.47 -0.23 -1.91 -0.24 -0.75 0.08
H -0.49 -4.70 -0.09 -0.48 -4.79 -0.14 0.80 -1.24 0.67 0.04
H -3.98 -3.89 0.19 -3.97 -3.85 0.19 -1.21 4.53 1.07 0.08
H -3.41 -5.36 0.78 -3.31 -5.38 0.87 2.85 -3.25 6.41 0.46
H -4.62 -5.49 -0.22 -4.61 -5.43 -0.36 1.50 1.47 -0.63 0.10
H 1.69 0.61 1.18 1.74 0.64 1.13 0.98 2.79 -1.10 0.09
H 3.49 2.06 2.18 3.46 2.00 2.20 0.51 -0.21 0.80 0.01

Sum of the work: 7.08 eV. Energy above the relaxed shape: 6.95 eV

## COCCC(=S)OCCF

21
positions, relaxed positions, forces, work
C 0.70 -1.75 -2.35 0.61 -1.78 -2.35 -5.75 -4.63 0.45 0.33
O -0.44 -1.53 -1.41 -0.39 -1.52 -1.40 1.68 0.26 -0.27 0.04
C -0.99 -0.23 -1.57 -0.94 -0.23 -1.56 4.28 -0.39 -0.89 0.10
C -1.88 -0.04 -0.47 -1.91 0.00 -0.42 -2.76 1.90 1.46 0.12
C -1.23 -0.17 0.88 -1.24 -0.07 0.93 -0.42 1.98 -0.49 0.09
S -1.79 -0.95 2.17 -1.78 -0.95 2.19 -0.35 -1.11 0.65 0.00
O -0.28 0.74 0.92 -0.16 0.71 0.94 3.08 0.29 1.50 0.20
C 0.66 0.75 2.12 0.64 0.73 2.12 -2.56 0.18 -0.49 0.02
C 1.74 1.69 1.86 1.77 1.68 1.86 2.10 0.49 0.24 0.03
F 2.63 1.11 0.89 2.63 1.15 0.91 -1.03 0.98 0.81 0.03
H 0.19 -1.67 -3.31 0.22 -1.72 -3.37 0.52 -0.13 -0.44 0.02
H 0.92 -2.85 -2.14 0.98 -2.79 -2.16 0.39 1.78 -0.44 0.07
H 1.42 -1.07 -2.29 1.44 -1.07 -2.24 3.30 2.72 0.81 0.05
H -0.12 0.54 -1.56 -0.14 0.52 -1.54 -1.32 -0.89 0.13 0.02
H -1.41 -0.20 -2.53 -1.46 -0.15 -2.51 -1.09 0.43 -1.19 0.03
H -2.40 0.99 -0.61 -2.35 0.99 -0.52 0.95 -1.64 0.75 0.06
H -2.65 -0.77 -0.40 -2.71 -0.74 -0.45 -0.86 -0.68 -0.63 0.03
H 0.99 -0.23 2.35 1.00 -0.28 2.33 0.30 -1.09 -0.32 0.03
H 0.04 1.04 2.97 0.04 1.07 2.97 0.08 0.29 -0.05 0.00
H 1.32 2.66 1.52 1.41 2.63 1.50 0.72 -0.60 -0.10 0.04
H 2.40 1.83 2.81 2.34 1.83 2.78 -1.27 -0.15 -1.50 0.06

Sum of the work: 1.38 eV. Energy above the relaxed shape: 1.38 eV

## Nc1ccc(N(OC(F)(F)F)C(=O)O)cc1

23
positions, relaxed positions, forces, work
N 2.11 -3.47 0.60 2.05 -3.47 0.55 -4.43 0.08 -5.30 0.27
C 1.42 -2.25 0.32 1.42 -2.25 0.32 0.80 -0.57 0.88 0.00
C 0.72 -2.02 -0.86 0.72 -2.02 -0.86 0.18 -0.35 0.06 0.00
C 0.04 -0.83 -1.06 0.04 -0.83 -1.06 0.00 0.04 0.08 0.00
C 0.07 0.15 -0.08 0.07 0.15 -0.08 -0.01 -0.01 -0.05 0.00
N -0.64 1.37 -0.30 -0.64 1.37 -0.30 0.01 0.01 -0.01 0.00
O -1.77 1.50 0.55 -1.77 1.50 0.55 0.00 0.00 0.01 0.00
C -2.91 1.36 -0.18 -2.91 1.36 -0.18 0.02 0.01 -0.04 0.00
F -2.99 0.18 -0.77 -2.99 0.18 -0.77 0.00 -0.01 0.00 0.00
F -3.04 2.29 -1.13 -3.04 2.29 -1.13 0.00 -0.01 0.02 0.00
F -3.91 1.48 0.67 -3.91 1.48 0.67 -0.02 0.01 0.02 0.00
C 0.11 2.55 -0.41 0.11 2.55 -0.41 -0.05 0.00 0.03 0.00
O 1.24 2.56 -0.79 1.24 2.56 -0.79 0.05 -0.01 -0.02 0.00
O -0.61 3.63 -0.09 -0.61 3.63 -0.09 0.00 0.01 0.00 0.00
C 0.76 -0.06 1.11 0.76 -0.06 1.11 0.04 -0.06 0.04 0.00
C 1.43 -1.26 1.31 1.43 -1.26 1.31 -0.12 0.15 -0.07 0.00
H 2.31 -3.97 -0.28 2.31 -3.97 -0.28 0.05 0.42 1.41 0.00
H 2.80 -3.44 1.22 2.80 -3.44 1.22 3.52 0.27 2.97 0.00
H 0.71 -2.78 -1.63 0.71 -2.78 -1.63 0.00 0.00 -0.02 0.00
H -0.50 -0.65 -1.98 -0.50 -0.65 -1.98 0.00 -0.01 -0.01 0.00
H -0.03 4.38 -0.26 -0.03 4.38 -0.26 -0.01 -0.01 0.00 0.00
H 0.77 0.70 1.87 0.77 0.70 1.87 -0.01 0.03 0.02 0.00
H 1.96 -1.43 2.24 1.96 -1.43 2.24 0.00 0.00 0.00 0.00

Sum of the work: 0.27 eV. Energy above the relaxed shape: 0.26 eV

## COC(=O)CC(=N)OCC(F)(F)F

21
positions, relaxed positions, forces, work
C -1.88 3.92 -0.71 -1.86 3.89 -0.67 1.10 -1.79 3.46 0.11
O -0.96 2.75 -1.01 -0.99 2.79 -0.96 -1.14 1.89 0.31 0.06
C -1.01 1.80 -0.07 -1.03 1.79 -0.08 0.85 -0.02 -2.02 0.00
O -1.74 1.80 0.84 -1.75 1.79 0.89 -2.04 0.30 2.78 0.08
C -0.11 0.70 -0.43 -0.08 0.70 -0.50 1.21 0.18 -3.17 0.13
C 0.01 -0.46 0.43 0.01 -0.50 0.41 0.03 -3.09 1.01 0.05
N -0.59 -0.80 1.49 -0.59 -0.77 1.48 -0.65 1.83 -0.26 0.03
O 0.90 -1.37 -0.14 0.91 -1.36 -0.13 -0.33 2.21 -0.69 0.01
C 1.10 -2.52 0.57 1.10 -2.54 0.62 0.09 -1.88 2.31 0.08
C 2.09 -3.41 -0.16 2.13 -3.36 -0.13 2.91 1.39 3.12 0.14
F 2.39 -4.54 0.62 2.35 -4.50 0.54 -0.85 1.62 -1.69 0.12
F 1.66 -3.71 -1.33 1.72 -3.69 -1.35 0.22 -0.83 -1.21 0.01
F 3.35 -2.72 -0.24 3.29 -2.73 -0.24 -2.34 -1.47 -0.40 0.08
H -1.68 4.60 -1.44 -1.71 4.60 -1.47 0.29 1.36 -1.90 0.02
H -2.93 3.59 -0.65 -2.90 3.55 -0.65 0.40 -0.01 -0.22 0.01
H -1.59 4.39 0.32 -1.61 4.32 0.29 -0.50 -1.06 -1.78 0.07
H -0.40 0.36 -1.49 -0.35 0.37 -1.50 0.37 0.31 1.53 0.00
H 0.90 1.10 -0.59 0.92 1.14 -0.60 -0.16 0.04 -0.01 0.00
H -1.24 0.00 1.70 -1.22 -0.01 1.72 0.67 -1.08 0.09 0.01
H 1.45 -2.35 1.64 1.47 -2.33 1.62 -0.13 -0.01 -1.21 0.01
H 0.18 -3.11 0.67 0.18 -3.12 0.70 -0.01 0.11 -0.05 0.00

Sum of the work: 1.01 eV. Energy above the relaxed shape: 1.02 eV

## C[C@H](CBr)OC(=O)CCl

17
positions, relaxed positions, forces, work
C -0.22 1.87 1.20 -0.29 1.80 1.23 5.98 -10.66 2.56 0.20
C -0.11 1.01 -0.03 -0.14 0.98 -0.02 0.12 4.95 -2.67 -0.09
C -1.43 0.90 -0.82 -1.40 0.85 -0.85 3.28 -8.89 1.93 0.24
Br -2.80 -0.06 0.18 -2.85 -0.01 0.11 -0.09 0.67 -0.04 0.02
O 0.26 -0.22 0.35 0.33 -0.32 0.39 0.25 -1.57 1.26 0.11
C 0.79 -0.95 -0.55 0.91 -1.07 -0.55 7.76 -4.36 -4.02 0.73
O 1.32 -0.79 -1.70 1.09 -0.74 -1.69 -3.64 1.48 3.57 0.47
C 1.33 -2.33 0.07 1.28 -2.40 0.06 -2.76 -0.91 -1.03 0.11
Cl 2.21 -3.41 -1.15 2.13 -3.45 -1.06 -1.05 0.96 0.96 0.07
H -0.72 2.59 1.06 -0.66 2.79 0.98 -5.98 10.60 -2.21 0.97
H 0.74 1.99 1.73 0.67 1.89 1.73 -0.51 0.29 -0.53 0.00
H -0.87 1.30 1.86 -1.00 1.32 1.91 0.14 -0.32 0.42 0.00
H 0.71 1.53 -0.81 0.62 1.41 -0.68 -2.04 -1.60 1.76 0.30
H -1.62 1.70 -1.24 -1.76 1.83 -1.14 -2.88 7.80 -3.22 0.55
H -1.27 0.17 -1.69 -1.22 0.25 -1.74 0.06 0.87 1.16 0.01
H 0.36 -2.78 0.39 0.37 -2.90 0.39 0.52 -0.58 -0.62 0.04
H 1.90 -2.49 0.95 1.91 -2.23 0.93 0.85 1.27 0.73 0.16

Sum of the work: 3.89 eV. Energy above the relaxed shape: 3.89 eV